Calculated proton affinities of CSc1nccc(C(C)=O)n1 (isolated molecules, 298.15 K, ±0.02 eV):

ion formed: atom, proton affinity (eV)
CSc1nccc(C(C)=O)[nH+]1: N, 9.494
CSc1nc(C(C)=O)cc[nH+]1: N, 9.351
CSc1nccc(C(C)=[OH+])n1: O, 8.830
C[SH+]c1nccc(C(C)=O)n1: S, 8.341